Calculated conformers (gas phase, atoms numbered as in the SMILES, hydrogens last, from a machine-learned potential, ±0.4 kJ/mol):

**COc1c(O)nnc(S(=O)(=O)Nc2ccccn2)c1SC**

conformer	shape	relative energy (kJ/mol)
1	C1-O2-C3-C4 67°; C3-C4-O5-H25 179°; N7-C8-S9-O10 2°; C8-S9-N12-C13 -56°; S9-N12-C13-C14 -52°	0.0
2	C1-O2-C3-C4 -44°; C3-C4-O5-H25 -179°; N7-C8-S9-O10 122°; C8-S9-N12-C13 63°; S9-N12-C13-C14 28°	5.5
3	C1-O2-C3-C4 43°; C3-C4-O5-H25 179°; N7-C8-S9-O10 -4°; C8-S9-N12-C13 55°; S9-N12-C13-C14 39°	6.2
4	C1-O2-C3-C4 117°; C3-C4-O5-H25 2°; N7-C8-S9-O10 -135°; C8-S9-N12-C13 -54°; S9-N12-C13-C14 -54°	9.5

**COc1c(O)nnnc1[C@@](C)(O)n1nnc(S(C)(=O)=O)n1**

conformer	shape	relative energy (kJ/mol)
1	C1-O2-C3-C4 -44°; C3-C4-O5-H25 180°; N8-C9-C10-C11 -114°; C9-C10-O12-H29 1°; C9-C10-N13-N14 144°; hydrogen bond O12-H···N8 1.94 Å	0.0
2	C1-O2-C3-C4 -46°; C3-C4-O5-H25 -180°; N8-C9-C10-C11 -114°; C9-C10-O12-H29 0°; C9-C10-N13-N14 145°; hydrogen bond O12-H···N8 1.93 Å	2.1
3	C1-O2-C3-C4 -47°; C3-C4-O5-H25 180°; N8-C9-C10-C11 -112°; C9-C10-O12-H29 -2°; C9-C10-N13-N14 146°; hydrogen bond O12-H···N8 1.93 Å	2.4
4	C1-O2-C3-C4 -43°; C3-C4-O5-H25 -180°; N8-C9-C10-C11 -112°; C9-C10-O12-H29 -1°; C9-C10-N13-N14 -47°; hydrogen bond O12-H···N8 1.95 Å	3.0
5	C1-O2-C3-C4 56°; C3-C4-O5-H25 179°; N8-C9-C10-C11 24°; C9-C10-O12-H29 41°; C9-C10-N13-N14 136°	7.0

**COc1c(OC(F)(F)F)ccnc1C(F)(F)F**

conformer	shape	relative energy (kJ/mol)
1	C1-O2-C3-C4 -75°; C3-C4-O5-C6 -180°; C4-O5-C6-F7 61°; N12-C13-C14-F15 124°	0.0
2	C1-O2-C3-C4 -74°; C3-C4-O5-C6 -103°; C4-O5-C6-F7 -66°; N12-C13-C14-F15 5°	1.2
3	C1-O2-C3-C4 -77°; C3-C4-O5-C6 -66°; C4-O5-C6-F7 -14°; N12-C13-C14-F15 4°	6.5
4	C1-O2-C3-C4 -124°; C3-C4-O5-C6 59°; C4-O5-C6-F7 135°; N12-C13-C14-F15 -20°	14.5